Bond strengths, computed (gas phase, 298.15 K, from a machine-learned potential, ±0.6 kcal/mol)

O=C(O)CC1CCC(c2ccco2)C1=O:

bond	radicals formed	bond dissociation enthalpy (kcal/mol)
C-H	O=C(O)CC1CCC(c2[c]cco2)C1=O + hydrogen atom, [H]	120.6
C-H	O=C(O)CC1CCC(c2cc[c]o2)C1=O + hydrogen atom, [H]	119.7
C-H	O=C(O)CC1CCC(c2c[c]co2)C1=O + hydrogen atom, [H]	119.6
O-H	[O]C(=O)CC1CCC(c2ccco2)C1=O + hydrogen atom, [H]	110.5
C-O	O=[C]CC1CCC(c2ccco2)C1=O + hydroxyl radical, [OH]	110.2
C-C	O=C(O)CC1CC[CH]C1=O + [c]1ccco1	103.0
C-H	O=C(O)CC1[CH]CC(c2ccco2)C1=O + hydrogen atom, [H]	99.6
C-H	O=C(O)CC1C[CH]C(c2ccco2)C1=O + hydrogen atom, [H]	99.2
C-H	O=C(O)[CH]C1CCC(c2ccco2)C1=O + hydrogen atom, [H]	95.4
C-C	O=[C]O + [CH2]C1CCC(c2ccco2)C1=O	94.2
C-H	O=C(O)C[C]1CCC(c2ccco2)C1=O + hydrogen atom, [H]	89.4
C-C	[CH2]C(=O)O + O=C1[CH]CCC1c1ccco1	79.0
C-H	O=C(O)CC1CC[C](c2ccco2)C1=O + hydrogen atom, [H]	76.1

O=C(O)CC1CCC(c2ccncc2)C1=O:

bond	radicals formed	bond dissociation enthalpy (kcal/mol)
C-H	O=C(O)CC1CCC(c2[c]cncc2)C1=O + hydrogen atom, [H]	112.2
O-H	[O]C(=O)CC1CCC(c2ccncc2)C1=O + hydrogen atom, [H]	111.1
C-O	O=[C]CC1CCC(c2ccncc2)C1=O + hydroxyl radical, [OH]	110.4
C-H	O=C(O)CC1CCC(c2c[c]ncc2)C1=O + hydrogen atom, [H]	107.0
C-H	O=C(O)CC1[CH]CC(c2ccncc2)C1=O + hydrogen atom, [H]	99.5
C-H	O=C(O)CC1C[CH]C(c2ccncc2)C1=O + hydrogen atom, [H]	98.5
C-H	O=C(O)[CH]C1CCC(c2ccncc2)C1=O + hydrogen atom, [H]	95.4
C-C	O=[C]O + [CH2]C1CCC(c2ccncc2)C1=O	94.7
C-C	O=C(O)CC1CC[CH]C1=O + [c]1ccncc1	93.8
C-H	O=C(O)C[C]1CCC(c2ccncc2)C1=O + hydrogen atom, [H]	89.5
C-H	O=C(O)CC1CC[C](c2ccncc2)C1=O + hydrogen atom, [H]	81.4
C-C	[CH2]C(=O)O + O=C1[CH]CCC1c1ccncc1	79.6

O=C1C(Br)CCC1c1ccccc1:

bond	radicals formed	bond dissociation enthalpy (kcal/mol)
C-H	O=C1C(Br)CCC1c1cc[c]cc1 + hydrogen atom, [H]	113.0
C-H	O=C1C(Br)CCC1c1c[c]ccc1 + hydrogen atom, [H]	112.7
C-H	O=C1C(Br)CCC1c1[c]cccc1 + hydrogen atom, [H]	112.4
C-H	O=C1C(Br)C[CH]C1c1ccccc1 + hydrogen atom, [H]	99.4
C-H	O=C1C(Br)[CH]CC1c1ccccc1 + hydrogen atom, [H]	95.4
C-C	O=C1[CH]CCC1Br + phenyl radical, [c]1ccccc1	93.3
C-H	O=C1[C](Br)CCC1c1ccccc1 + hydrogen atom, [H]	89.3
C-H	O=C1[C](c2ccccc2)CCC1Br + hydrogen atom, [H]	79.1
C-Br	O=C1[CH]CCC1c1ccccc1 + bromine atom, [Br]	61.2

O=C1C(C(F)F)CCC1C1CO1:

bond	radicals formed	bond dissociation enthalpy (kcal/mol)
C-F	O=C1C([CH]F)CCC1C1CO1 + fluorine atom, [F]	120.9
C-H	O=C1C(C(F)F)CCC1C1[CH]O1 + hydrogen atom, [H]	104.1
C-H	O=C1C([C](F)F)CCC1C1CO1 + hydrogen atom, [H]	102.8
C-H	O=C1C([C]2CO2)CCC1C(F)F + hydrogen atom, [H]	101.8
C-H	O=C1C(C(F)F)[CH]CC1C1CO1 + hydrogen atom, [H]	99.2
C-H	O=C1C(C2CO2)[CH]CC1C(F)F + hydrogen atom, [H]	98.8
C-H	O=C1[C](C(F)F)CCC1C1CO1 + hydrogen atom, [H]	92.2
C-C	O=C1[CH]CCC1C(F)F + [CH]1CO1	87.0
C-H	O=C1[C](C2CO2)CCC1C(F)F + hydrogen atom, [H]	86.2
C-C	O=C1[CH]CCC1C1CO1 + F[CH]F	85.7

O=C1C(CCl)CCC1c1cccs1:

bond	radicals formed	bond dissociation enthalpy (kcal/mol)
C-H	O=C1C(CCl)CCC1c1cc[c]s1 + hydrogen atom, [H]	117.7
C-H	O=C1C(CCl)CCC1c1[c]ccs1 + hydrogen atom, [H]	115.6
C-H	O=C1C(CCl)CCC1c1c[c]cs1 + hydrogen atom, [H]	115.4
C-H	O=C1C(CCl)[CH]CC1c1cccs1 + hydrogen atom, [H]	99.3
C-H	O=C1C(CCl)C[CH]C1c1cccs1 + hydrogen atom, [H]	98.7
C-C	O=C1[CH]CCC1CCl + [c]1cccs1	98.3
C-H	O=C1C([CH]Cl)CCC1c1cccs1 + hydrogen atom, [H]	98.0
C-H	O=C1[C](CCl)CCC1c1cccs1 + hydrogen atom, [H]	88.7
C-Cl	[CH2]C1CCC(c2cccs2)C1=O + chlorine atom, [Cl]	85.0
C-C	O=C1[CH]CCC1c1cccs1 + [CH2]Cl	80.2
C-H	O=C1[C](c2cccs2)CCC1CCl + hydrogen atom, [H]	74.9

O=C1C(CF)CCC1CF:

bond	radicals formed	bond dissociation enthalpy (kcal/mol)
C-F	[CH2]C1CCC(CF)C1=O + fluorine atom, [F]	113.1
C-H	O=C1C([CH]F)CCC1CF + hydrogen atom, [H]	100.0
C-H	O=C1C(CF)[CH]CC1CF + hydrogen atom, [H]	99.8
C-H	O=C1[C](CF)CCC1CF + hydrogen atom, [H]	90.1
C-C	O=C1[CH]CCC1CF + [CH2]F	83.5

O=C1C(CO)CCC1c1cccs1:

bond	radicals formed	bond dissociation enthalpy (kcal/mol)
C-H	O=C1C(CO)CCC1c1cc[c]s1 + hydrogen atom, [H]	117.8
C-H	O=C1C(CO)CCC1c1[c]ccs1 + hydrogen atom, [H]	115.7
C-H	O=C1C(CO)CCC1c1c[c]cs1 + hydrogen atom, [H]	115.5
O-H	[O]CC1CCC(c2cccs2)C1=O + hydrogen atom, [H]	106.9
C-H	O=C1C(CO)[CH]CC1c1cccs1 + hydrogen atom, [H]	99.2
C-H	O=C1C(CO)C[CH]C1c1cccs1 + hydrogen atom, [H]	98.5
C-C	O=C1[CH]CCC1CO + [c]1cccs1	98.1
C-O	[CH2]C1CCC(c2cccs2)C1=O + hydroxyl radical, [OH]	96.2
C-H	O=C1C([CH]O)CCC1c1cccs1 + hydrogen atom, [H]	93.9
C-H	O=C1[C](CO)CCC1c1cccs1 + hydrogen atom, [H]	89.1
C-C	O=C1[CH]CCC1c1cccs1 + [CH2]O	80.1
C-H	O=C1[C](c2cccs2)CCC1CO + hydrogen atom, [H]	75.3

O=C1C(Cc2ccccc2)CCC1c1ccco1:

bond	radicals formed	bond dissociation enthalpy (kcal/mol)
C-H	O=C1C(Cc2ccccc2)CCC1c1c[c]co1 + hydrogen atom, [H]	119.8
C-H	O=C1C(Cc2ccccc2)CCC1c1cc[c]o1 + hydrogen atom, [H]	119.8
C-H	O=C1C(Cc2ccccc2)CCC1c1[c]cco1 + hydrogen atom, [H]	119.6
C-H	O=C1C(Cc2cc[c]cc2)CCC1c1ccco1 + hydrogen atom, [H]	112.7
C-H	O=C1C(Cc2c[c]ccc2)CCC1c1ccco1 + hydrogen atom, [H]	112.5
C-H	O=C1C(Cc2[c]cccc2)CCC1c1ccco1 + hydrogen atom, [H]	112.4
C-C	[CH2]C1CCC(c2ccco2)C1=O + phenyl radical, [c]1ccccc1	104.0
C-C	O=C1[CH]CCC1Cc1ccccc1 + [c]1ccco1	102.9
C-H	O=C1C(Cc2ccccc2)C[CH]C1c1ccco1 + hydrogen atom, [H]	99.9
C-H	O=C1C(Cc2ccccc2)[CH]CC1c1ccco1 + hydrogen atom, [H]	98.5
C-H	O=C1C([CH]c2ccccc2)CCC1c1ccco1 + hydrogen atom, [H]	89.9
C-H	O=C1[C](Cc2ccccc2)CCC1c1ccco1 + hydrogen atom, [H]	87.2
C-H	O=C1[C](c2ccco2)CCC1Cc1ccccc1 + hydrogen atom, [H]	75.7
C-C	O=C1[CH]CCC1c1ccco1 + benzyl radical, [CH2]c1ccccc1	70.4